**Computed bond dissociation enthalpies (gas phase, 298.15 K, from a machine-learned potential, ±0.5 kcal/mol)**

C#CCC(C)C=C:

bond	radicals formed	bond dissociation enthalpy (kcal/mol)
C-C	[C]#C + [CH2]C(C)C=C	125.7
C-C	C#C[CH2] + C=C[CH]C	63.1
C-C	C#CC[CH]C=C + [CH3]	76.0
C-C	C#CC[CH]C + [CH]=C	99.9
C-H	[C]#CCC(C)C=C + [H]	133.2
C-H	C#C[CH]C(C)C=C + [H]	89.5
C-H	C#CC[C](C)C=C + [H]	84.2
C-H	C#CCC([CH2])C=C + [H]	102.1
C-H	C#CCC(C)[C]=C + [H]	108.0
C-H	[CH]=CC(C)CC#C + [H]	110.8

C#CCC(C)Cc1ccccc1:

bond	radicals formed	bond dissociation enthalpy (kcal/mol)
C-C	[C]#C + [CH2]C(C)Cc1ccccc1	126.6
C-C	C#C[CH2] + C[CH]Cc1ccccc1	79.1
C-C	C#CC[CH]Cc1ccccc1 + [CH3]	90.6
C-C	C#CC[CH]C + [CH2]c1ccccc1	78.3
C-C	C#CCC([CH2])C + [c]1ccccc1	104.1
C-H	[C]#CCC(C)Cc1ccccc1 + [H]	133.0
C-H	C#C[CH]C(C)Cc1ccccc1 + [H]	90.2
C-H	C#CC[C](C)Cc1ccccc1 + [H]	98.2
C-H	C#CCC([CH2])Cc1ccccc1 + [H]	102.1
C-H	C#CCC(C)[CH]c1ccccc1 + [H]	89.6
C-H	C#CCC(C)Cc1[c]cccc1 + [H]	112.3
C-H	C#CCC(C)Cc1c[c]ccc1 + [H]	112.4
C-H	C#CCC(C)Cc1cc[c]cc1 + [H]	112.8

C#CCC(C)NC(C)=O:

bond	radicals formed	bond dissociation enthalpy (kcal/mol)
C-C	[C]#C + [CH2]C(C)NC(C)=O	126.7
C-C	C#C[CH2] + C[CH]NC(C)=O	73.8
C-C	C#CC[CH]NC(C)=O + [CH3]	85.1
C-N	C#CC[CH]C + CC([NH])=O	97.6
C-N	C#CCC(C)[NH] + C[C]=O	97.3
C-C	C#CCC(C)N[C]=O + [CH3]	88.6
C-H	[C]#CCC(C)NC(C)=O + [H]	132.9
C-H	C#C[CH]C(C)NC(C)=O + [H]	90.4
C-H	C#CC[C](C)NC(C)=O + [H]	96.4
C-H	C#CCC([CH2])NC(C)=O + [H]	102.6
N-H	C#CCC(C)[N]C(C)=O + [H]	108.1
C-H	C#CCC(C)NC([CH2])=O + [H]	98.7